**Computed vibrations of CCO[C@@]1(C(F)F)CC[C@]2(S(N)(=O)=O)CCN[C@H]21, C10H18F2N2O3S (gas phase, harmonic)**

Frequencies (harmonic, cm-1): 56, 74, 81, 93, 113, 118, 139, 181, 195, 212, 239, 254, 263, 276, 299, 299, 320, 326, 362, 366, 422, 439, 469, 498, 527, 556, 579, 593, 627, 662, 679, 705, 741, 777, 790, 815, 837, 898, 915, 922, 934, 961, 980, 999, 1017, 1042, 1057, 1097, 1108, 1116, 1121, 1125, 1145, 1166, 1170, 1180, 1185, 1204, 1230, 1243, 1270, 1286, 1292, 1296, 1315, 1340, 1350, 1356, 1370, 1374, 1387, 1404, 1414, 1431, 1440, 1482, 1493, 1495, 1500, 1508, 1514, 1516, 1548, 1557, 2992, 3046, 3053, 3063, 3067, 3076, 3097, 3098, 3114, 3126, 3126, 3134, 3136, 3144, 3155, 3505, 3521, 3638
Zero-point energy: 782 kJ/mol
Entropy at 298.15 K (vibrations below 60 cm^-1 counted as 60): 550.6 J/(mol K)
Rotational constants (GHz): 0.599, 0.339, 0.304